## Bonds broken and formed, calculated (isolated molecules, 298.15 K, bond dissociation enthalpies in kcal/mol, from a machine-learned potential, ±0.5 kcal/mol)

CC(C)OC(=O)CF + ammonia, N -> NF + CC(=O)OC(C)C: ΔH 43.5 kcal/mol
  broken: F-C in CC(C)OC(=O)CF 104.5, N-H in ammonia, N 107.2
  formed: F-N in NF 69.7, C-H in CC(=O)OC(C)C 98.5

CC(N)C(=O)OCF + chlorine, ClCl -> NC(Cl)C(=O)OCF + chloromethane, CCl: ΔH -20.5 kcal/mol
  broken: C-C in CC(N)C(=O)OCF 70.3, Cl-Cl in chlorine, ClCl 57.8
  formed: C-Cl in NC(Cl)C(=O)OCF 65.0, C-Cl in chloromethane, CCl 83.6